# Calculated conformers (gas phase, atoms numbered as in the SMILES, hydrogens last, ±0.1 kcal/mol)

## C=C(C)CSCCl

conformer: shape, energy above the lowest (kcal/mol)
1: C1-C2-C4-S5 107°; C2-C4-S5-C6 -63°; C4-S5-C6-Cl7 -68°, 0.00
2: C1-C2-C4-S5 -116°; C2-C4-S5-C6 59°; C4-S5-C6-Cl7 -91°, 2.08
3: C1-C2-C4-S5 -14°; C2-C4-S5-C6 -69°; C4-S5-C6-Cl7 -66°, 2.09
4: C1-C2-C4-S5 -107°; C2-C4-S5-C6 -172°; C4-S5-C6-Cl7 -66°, 2.68
5: C1-C2-C4-S5 117°; C2-C4-S5-C6 96°; C4-S5-C6-Cl7 68°, 2.86

## C=C(C)CSCOC

1: C1-C2-C4-S5 -107°; C2-C4-S5-C6 69°; C4-S5-C6-O7 64°; S5-C6-O7-C8 71°, 0.00
2: C1-C2-C4-S5 108°; C2-C4-S5-C6 -64°; C4-S5-C6-O7 -65°; S5-C6-O7-C8 176°, 1.96
3: C1-C2-C4-S5 110°; C2-C4-S5-C6 150°; C4-S5-C6-O7 -65°; S5-C6-O7-C8 -71°, 1.96
4: C1-C2-C4-S5 -112°; C2-C4-S5-C6 94°; C4-S5-C6-O7 -59°; S5-C6-O7-C8 -66°, 2.11
5: C1-C2-C4-S5 109°; C2-C4-S5-C6 170°; C4-S5-C6-O7 64°; S5-C6-O7-C8 70°, 2.21

## C=C(C)CSCOc1ccccc1

1: C1-C2-C4-S5 -107°; C2-C4-S5-C6 66°; C4-S5-C6-O7 64°; S5-C6-O7-C8 75°; C6-O7-C8-C9 2°, 0.00
2: C1-C2-C4-S5 106°; C2-C4-S5-C6 -63°; C4-S5-C6-O7 -64°; S5-C6-O7-C8 173°; C6-O7-C8-C9 8°, 0.78
3: C1-C2-C4-S5 124°; C2-C4-S5-C6 -76°; C4-S5-C6-O7 64°; S5-C6-O7-C8 63°; C6-O7-C8-C9 15°, 1.39
4: C1-C2-C4-S5 -115°; C2-C4-S5-C6 53°; C4-S5-C6-O7 -85°; S5-C6-O7-C8 166°; C6-O7-C8-C9 12°, 1.80
5: C1-C2-C4-S5 105°; C2-C4-S5-C6 163°; C4-S5-C6-O7 61°; S5-C6-O7-C8 75°; C6-O7-C8-C9 1°, 2.35

## C=C(C)CSC[S@@](C)=O

1: C1-C2-C4-S5 109°; C2-C4-S5-C6 -59°; C4-S5-C6-S7 -76°; S5-C6-S7-C8 -59°, 0.00
2: C1-C2-C4-S5 111°; C2-C4-S5-C6 -59°; C4-S5-C6-S7 94°; S5-C6-S7-C8 71°, 1.41
3: C1-C2-C4-S5 107°; C2-C4-S5-C6 151°; C4-S5-C6-S7 -79°; S5-C6-S7-C8 -61°, 2.25
4: C1-C2-C4-S5 -112°; C2-C4-S5-C6 61°; C4-S5-C6-S7 -110°; S5-C6-S7-C8 -59°, 2.54

## C=C(C)CSC[N+](=O)[O-]

1: C1-C2-C4-S5 107°; C2-C4-S5-C6 -64°; C4-S5-C6-N7 -78°; S5-C6-N7-O8 80°, 0.00
2: C1-C2-C4-S5 110°; C2-C4-S5-C6 -62°; C4-S5-C6-N7 82°; S5-C6-N7-O8 -159°, 1.26
3: C1-C2-C4-S5 -110°; C2-C4-S5-C6 -123°; C4-S5-C6-N7 71°; S5-C6-N7-O8 84°, 2.65
4: C1-C2-C4-S5 103°; C2-C4-S5-C6 163°; C4-S5-C6-N7 74°; S5-C6-N7-O8 -80°, 2.77
5: C1-C2-C4-S5 15°; C2-C4-S5-C6 86°; C4-S5-C6-N7 -66°; S5-C6-N7-O8 -77°, 3.33

## C=C(C)CSCc1ccc(C#N)cc1

1: C1-C2-C4-S5 115°; C2-C4-S5-C6 -65°; C4-S5-C6-C7 -63°; S5-C6-C7-C8 129°, 0.00
2: C1-C2-C4-S5 -14°; C2-C4-S5-C6 -65°; C4-S5-C6-C7 -54°; S5-C6-C7-C8 107°, 1.18
3: C1-C2-C4-S5 120°; C2-C4-S5-C6 -58°; C4-S5-C6-C7 88°; S5-C6-C7-C8 56°, 1.46
4: C1-C2-C4-S5 111°; C2-C4-S5-C6 -66°; C4-S5-C6-C7 178°; S5-C6-C7-C8 88°, 1.54
5: C1-C2-C4-S5 118°; C2-C4-S5-C6 -68°; C4-S5-C6-C7 77°; S5-C6-C7-C8 -135°, 1.60